# Vibrations (computed, gas phase, harmonic)

## OCC(CO)[C@H]1COCC[C@@H]1F, C8H15FO3

Harmonic vibrations (cm^-1): 40, 125, 139, 160, 200, 214, 244, 255, 266, 331, 382, 417, 445, 472, 514, 586, 596, 728, 747, 776, 813, 848, 889, 891, 922, 941, 968, 985, 1007, 1034, 1075, 1083, 1104, 1112, 1130, 1158, 1174, 1220, 1233, 1243, 1254, 1288, 1328, 1343, 1354, 1376, 1381, 1391, 1395, 1402, 1410, 1420, 1430, 1447, 1467, 1474, 1508, 1510, 1523, 1526, 2986, 2997, 3028, 3031, 3042, 3050, 3059, 3071, 3082, 3094, 3112, 3122, 3163, 3701, 3740
Zero-point energy: 6.446 eV
Entropy at 298.15 K (vibrations below 60 cm^-1 counted as 60): 432.3 J/(mol K)
Rotational constants (GHz): 1.427, 0.726, 0.626

## ONC(F)(F)C#Cc1nnns1, C4H2F2N4OS

Harmonic vibrations (cm^-1): 12, 46, 64, 111, 164, 180, 253, 287, 366, 383, 433, 462, 487, 574, 578, 594, 652, 662, 670, 736, 820, 902, 940, 1045, 1054, 1126, 1183, 1207, 1259, 1323, 1405, 1456, 1500, 2330, 3494, 3821
Zero-point energy: 2.020 eV
Entropy at 298.15 K (vibrations below 60 cm^-1 counted as 60): 443.3 J/(mol K)
Rotational constants (GHz): 2.011, 0.345, 0.313

## CN[C@H]1c2[nH]nnc2[C@H]([N+](=O)[O-])C[C@H]1Oc1ccccc1, C13H15N5O3

Harmonic vibrations (cm^-1): 16, 31, 37, 52, 73, 92, 114, 138, 150, 182, 188, 231, 246, 282, 284, 312, 364, 376, 418, 436, 473, 505, 516, 531, 607, 620, 627, 664, 683, 696, 703, 723, 758, 765, 780, 803, 832, 835, 901, 904, 934, 953, 958, 980, 1001, 1009, 1016, 1021, 1032, 1047, 1059, 1096, 1103, 1118, 1145, 1172, 1173, 1191, 1204, 1219, 1232, 1251, 1268, 1284, 1307, 1313, 1327, 1332, 1347, 1358, 1376, 1382, 1401, 1403, 1406, 1461, 1487, 1492, 1503, 1507, 1531, 1532, 1537, 1622, 1638, 1651, 1660, 2998, 3025, 3050, 3061, 3084, 3112, 3128, 3133, 3187, 3193, 3205, 3212, 3217, 3515, 3663
Zero-point energy: 7.797 eV
Entropy at 298.15 K (vibrations below 60 cm^-1 counted as 60): 571.6 J/(mol K)
Rotational constants (GHz): 0.420, 0.241, 0.187